# Bond dissociation enthalpies, computed (gas phase, 298.15 K, some bonds left out, from a machine-learned potential, ±0.5 kcal/mol)

## C#CCC=CSCC=C

bond: radicals formed, bond dissociation enthalpy (kcal/mol)
C-C: [C]#C + [CH2]C=CSCC=C, 107.0
C-C: C#C[CH2] + [CH]=CSCC=C, 89.7
C-S: [CH]=CCC#C + C=CC[S], 87.8
C-S: C#CCC=C[S] + [CH2]C=C, 53.2
C-C: C#CCC=CS[CH2] + [CH]=C, 94.1
C-H: [C]#CCC=CSCC=C + [H], 133.3
C-H: C#C[CH]C=CSCC=C + [H], 76.0
C-H: C#CC[C]=CSCC=C + [H], 109.9
C-H: C#CCC=[C]SCC=C + [H], 103.9
C-H: C#CCC=CS[CH]C=C + [H], 83.2
C-H: C#CCC=CSC[C]=C + [H], 109.5
C-H: [CH]=CCSC=CCC#C + [H], 111.8

## CC(=O)NC=CC=[N+]=[N-]

C-C: [CH3] + [N-]=[N+]=CC=CN[C]=O, 89.3
C-N: C[C]=O + [N-]=[N+]=CC=C[NH], 70.4
C-N: CC([NH])=O + [CH]=CC=[N+]=[N-], 109.9
C-C: [CH]=CNC(C)=O + [CH]=[N+]=[N-], 102.4
C-H: [CH2]C(=O)NC=CC=[N+]=[N-] + [H], 97.7
N-H: CC(=O)[N]C=CC=[N+]=[N-] + [H], 81.9
C-H: CC(=O)N[C]=CC=[N+]=[N-] + [H], 110.4
C-H: CC(=O)NC=[C]C=[N+]=[N-] + [H], 95.0
C-H: CC(=O)NC=C[C]=[N+]=[N-] + [H], 85.2

## CCC(=NC)B(O)O

C-C: [CH3] + [CH2]C(=NC)B(O)O, 77.2
C-C: [CH2]C + CN=[C]B(O)O, 83.1
C-N: CCC(=[N])B(O)O + [CH3], 70.6
C-B: CC[C]=NC + O[B]O, 99.8
B-O: CCC([B]O)=NC + [OH], 152.1
C-H: [CH2]CC(=NC)B(O)O + [H], 101.4
C-H: C[CH]C(=NC)B(O)O + [H], 87.2
C-H: [CH2]N=C(CC)B(O)O + [H], 85.2
O-H: CCC(=NC)B([O])O + [H], 112.6

## O=[N+]([O-])C(Cl)CCl

C-Cl: O=[N+]([O-])[CH]CCl + [Cl], 77.1
C-C: O=[N+]([O-])[CH]Cl + [CH2]Cl, 82.8
C-Cl: [CH2]C(Cl)[N+](=O)[O-] + [Cl], 82.7
C-H: O=[N+]([O-])[C](Cl)CCl + [H], 94.2
C-H: O=[N+]([O-])C(Cl)[CH]Cl + [H], 98.6
C-N: O=[N+][O-] + Cl[CH]CCl, 51.9

## O=C(O)C1CCSC1

C-O: O=[C]C1CCSC1 + [OH], 109.4
C-C: O=[C]O + [CH]1CCSC1, 90.4
O-H: [O]C(=O)C1CCSC1 + [H], 109.6
C-H: O=C(O)[C]1CCSC1 + [H], 90.5
C-H: O=C(O)C1[CH]CSC1 + [H], 99.2
C-H: O=C(O)C1C[CH]SC1 + [H], 91.7
C-H: O=C(O)C1[CH]SCC1 + [H], 90.5

## CC1CCCSC1

C-C: [CH3] + [CH]1CCCSC1, 88.4
C-H: [CH2]C1CCCSC1 + [H], 101.9
C-H: C[C]1CCCSC1 + [H], 96.4
C-H: CC1[CH]CCSC1 + [H], 99.3
C-H: CC1C[CH]CSC1 + [H], 98.0
C-H: CC1CC[CH]SC1 + [H], 93.3
C-H: CC1[CH]SCCC1 + [H], 93.5

## CN(C)CCC[N+](=O)[O-]

C-N: [CH3] + C[N]CCC[N+](=O)[O-], 77.7
C-N: C[N]C + [CH2]CC[N+](=O)[O-], 80.3
C-C: [CH2]N(C)C + [CH2]C[N+](=O)[O-], 83.3
C-C: [CH2]CN(C)C + [CH2][N+](=O)[O-], 91.3
C-H: [CH2]N(C)CCC[N+](=O)[O-] + [H], 92.4
C-H: CN(C)[CH]CC[N+](=O)[O-] + [H], 92.0
C-H: CN(C)C[CH]C[N+](=O)[O-] + [H], 99.3
C-H: CN(C)CC[CH][N+](=O)[O-] + [H], 96.7
C-N: [CH2]CCN(C)C + O=[N+][O-], 62.9

## C=CCOC(=O)CN

C-C: [CH]=C + [CH2]OC(=O)CN, 99.4
C-O: C=CC[O] + NC[C]=O, 99.5
C-C: C=CCO[C]=O + [CH2]N, 86.5
C-N: [CH2]C(=O)OCC=C + [NH2], 82.4
C-H: [CH]=CCOC(=O)CN + [H], 111.7
C-H: C=[C]COC(=O)CN + [H], 109.6
C-H: C=C[CH]OC(=O)CN + [H], 83.2
C-H: C=CCOC(=O)[CH]N + [H], 80.8
N-H: C=CCOC(=O)C[NH] + [H], 100.5